Reaction thermochemistry (computed, isolated molecules, 298.15 K, ±2 kJ/mol):

reaction: type | heat of reaction (kJ/mol)
CCC(N)CC#N + methane, C = propane, CCC + N#CCCN: exchange of groups with methane | 26
CCC(N)CC(C)(C)C + chlorine, ClCl = CCC(N)(Cl)CC(C)(C)C + hydrogen chloride, Cl: chlorination of a saturated carbon | -145
CCC(N)CC(C)C + methane, C = ethane, CC + CC(C)CC(C)N: exchange of groups with methane | 9
CCC(N)CC(N)=O + methane, C = propane, CCC + NCCC(N)=O: exchange of groups with methane | 24
CCC(N)CC1CC1 + chlorine, ClCl = CC(Cl)C(N)CC1CC1 + hydrogen chloride, Cl: chlorination of a saturated carbon | -135
CCC(N)CCN + methane, C = 2 CCCN: exchange of groups with methane | 27